Reaction thermochemistry (computed, gas phase, 298.15 K, machine-learned potential, ±0.04 eV):

reaction	type	reaction enthalpy (eV)
CNS(=O)(=O)c1cccc(NC(C)=O)c1 + nitric acid, O[N+](=O)[O-] → CNS(=O)(=O)c1cc(NC(C)=O)cc([N+](=O)[O-])c1 + water, O	nitration of the aromatic ring with nitric acid	-1.224
CNS(=O)(=O)c1cccc(NC(C)=O)c1 + chlorine, ClCl → CNS(=O)(=O)c1cc(NC(C)=O)ccc1Cl + hydrogen chloride, Cl	chlorination of the aromatic ring	-1.099
CNS(=O)(=O)c1cccc(NC(C)=O)c1 + methane, C → ethane, CC + CNS(=O)(=O)c1cccc(NC=O)c1	exchange of groups with methane	0.383
CNS(=O)(=O)c1cccc(NC(C)=O)c1 + chlorine, ClCl → CC(=O)Nc1cccc(S(=O)(=O)NCCl)c1 + hydrogen chloride, Cl	chlorination of a saturated carbon	-1.298
CNS(=O)(=O)c1cccc(NC(C)=O)c1 + nitric acid, O[N+](=O)[O-] → CNS(=O)(=O)c1cc(NC(C)=O)ccc1[N+](=O)[O-] + water, O	nitration of the aromatic ring with nitric acid	-1.110
CNS(=O)(=O)c1cccc(NC(C)=O)c1 + water, O → acetic acid, CC(=O)O + CNS(=O)(=O)c1cccc(N)c1	hydrolysis of the C(=O)-N bond	0.032
CNS(=O)(=O)c1cccc(NC(C)=O)c1 + chlorine, ClCl → CNS(=O)(=O)c1cccc(NC(=O)CCl)c1 + hydrogen chloride, Cl	chlorination of a saturated carbon	-1.149
CNS(=O)(=O)c1cccc(NC(C)=O)c1 + chlorine, ClCl → CNS(=O)(=O)c1ccc(Cl)c(NC(C)=O)c1 + hydrogen chloride, Cl	chlorination of the aromatic ring	-1.282
COCOC(=O)c1cccc(C(=O)OC)c1 + water, O → COC(=O)c1cccc(C(=O)O)c1 + COCO	hydrolysis of the C(=O)-O bond	0.054
COCOC(=O)c1cccc(C(=O)OC)c1 + chlorine, ClCl → COCOC(=O)c1cc(C(=O)OC)ccc1Cl + hydrogen chloride, Cl	chlorination of the aromatic ring	-1.043
COCOC(=O)c1cccc(C(=O)OC)c1 + methane, C → COC(=O)c1cccc(C)c1 + COCOC=O	exchange of groups with methane	0.444
COCOC(=O)c1cccc(C(=O)OC)c1 + methane, C → methyl formate, COC=O + COCOC(=O)c1cccc(C)c1	exchange of groups with methane	0.408
COCOC(=O)c1cccc(C(=O)OC)c1 + nitric acid, O[N+](=O)[O-] → COCOC(=O)c1cc(C(=O)OC)cc([N+](=O)[O-])c1 + water, O	nitration of the aromatic ring with nitric acid	-1.225
COCOC(=O)c1cccc(C(=O)OC)c1 + water, O → methanol, CO + COCOC(=O)c1cccc(C(=O)O)c1	hydrolysis of the C(=O)-O bond	0.225
COCOC(=O)c1cccc(C(=O)OC)c1 + chlorine, ClCl → COCOC(=O)c1cccc(C(=O)OC)c1Cl + hydrogen chloride, Cl	chlorination of the aromatic ring	-0.791
COCOC(=O)c1cccc(C(=O)OC)c1 + nitric acid, O[N+](=O)[O-] → COCOC(=O)c1cc(C(=O)OC)ccc1[N+](=O)[O-] + water, O	nitration of the aromatic ring with nitric acid	-0.993
O=C(O)c1cc(Cl)nc(Br)c1 + methane, C → Cc1cc(Cl)nc(Br)c1 + formic acid, O=CO	exchange of groups with methane	0.247
O=C(O)c1cc(Cl)nc(Br)c1 + nitric acid, O[N+](=O)[O-] → O=C(O)c1cc(Cl)nc(Br)c1[N+](=O)[O-] + water, O	nitration of the aromatic ring with nitric acid	-0.724
O=C(O)c1cc(Cl)nc(Br)c1 + hydrogen chloride, Cl → O=C(O)c1cc(Cl)nc(Cl)c1 + hydrogen bromide, Br	exchange of bromine for chlorine	0.023
O=C(O)c1cc(Cl)nc(Br)c1 + methanol, CO → COC(=O)c1cc(Cl)nc(Br)c1 + water, O	esterification with methanol	-0.243
O=C(O)c1cc(Cl)nc(Br)c1 + chlorine, ClCl → O=C(O)c1cc(Cl)nc(Br)c1Cl + hydrogen chloride, Cl	chlorination of the aromatic ring	-0.911
O=C(O)c1cc(Cl)nc(Br)c1 + methylamine, CN → CNC(=O)c1cc(Cl)nc(Br)c1 + water, O	condensation of the acid with methylamine	-0.306
O=C(O)c1cc(Cl)nc(Br)c1 + chlorine, ClCl → O=C(O)c1cc(Br)nc(Cl)c1Cl + hydrogen chloride, Cl	chlorination of the aromatic ring	-0.914
O=C(O)c1cc(Cl)nc(Br)c1 + nitric acid, O[N+](=O)[O-] → O=C(O)c1cc(Br)nc(Cl)c1[N+](=O)[O-] + water, O	nitration of the aromatic ring with nitric acid	-0.725
O=C(OC1CCCN(C(F)F)CC1)C1CCCN1 + chlorine, ClCl → O=C(OC1CCN(C(F)F)CCC1Cl)C1CCCN1 + hydrogen chloride, Cl	chlorination of a saturated carbon	-1.297
O=C(OC1CCCN(C(F)F)CC1)C1CCCN1 + chlorine, ClCl → O=C(OC1CCCN(C(F)(F)Cl)CC1)C1CCCN1 + hydrogen chloride, Cl	chlorination of a saturated carbon	-1.296
O=C(OC1CCCN(C(F)F)CC1)C1CCCN1 + water, O → O=C(O)C1CCCN1 + OC1CCCN(C(F)F)CC1	hydrolysis of the C(=O)-O bond	0.139
O=C(OC1CCCN(C(F)F)CC1)C1CCCN1 + methane, C → CC1CCCN1 + O=COC1CCCN(C(F)F)CC1	exchange of groups with methane	0.391
COC(=O)C1CCN(N(C)C)C1 + water, O → CN(C)N1CCC(C(=O)O)C1 + methanol, CO	hydrolysis of the C(=O)-O bond	0.217
COC(=O)C1CCN(N(C)C)C1 + chlorine, ClCl → CN(C)N1CCC(C(=O)OCCl)C1 + hydrogen chloride, Cl	chlorination of a saturated carbon	-1.245
COC(=O)C1CCN(N(C)C)C1 + methane, C → CC1CCN(N(C)C)C1 + methyl formate, COC=O	exchange of groups with methane	0.411
COC(=O)C1CCN(N(C)C)C1 + chlorine, ClCl → COC(=O)C1CC(Cl)N(N(C)C)C1 + hydrogen chloride, Cl	chlorination of a saturated carbon	-1.531
O=[N+]([O-])c1ccc(C2C=CC([SiH3])C=C2)cc1 + chlorine, ClCl → O=[N+]([O-])c1ccc(C2C=CC([SiH3])(Cl)C=C2)cc1 + hydrogen chloride, Cl	chlorination of a saturated carbon	-1.262
O=[N+]([O-])c1ccc(C2C=CC([SiH3])C=C2)cc1 + hydrogen bromide, Br → O=[N+]([O-])c1ccc(C2C=CC([SiH3])C(Br)C2)cc1	addition of hydrogen bromide to the C=C bond	-0.660
O=[N+]([O-])c1ccc(C2C=CC([SiH3])C=C2)cc1 + water, O → O=[N+]([O-])c1ccc(C2C=CC([SiH3])C(O)C2)cc1	addition of water to the C=C bond	-0.357
O=[N+]([O-])c1ccc(C2C=CC([SiH3])C=C2)cc1 + bromine, BrBr → O=[N+]([O-])c1ccc(C2C=CC([SiH3])C(Br)C2Br)cc1	addition of bromine to the C=C bond	-1.089
O=[N+]([O-])c1ccc(C2C=CC([SiH3])C=C2)cc1 + hydrogen chloride, Cl → O=[N+]([O-])c1ccc(C2C=CC([SiH3])CC2Cl)cc1	addition of hydrogen chloride to the C=C bond	-0.558
O=[N+]([O-])c1ccc(C2C=CC([SiH3])C=C2)cc1 + nitric acid, O[N+](=O)[O-] → O=[N+]([O-])c1ccc(C2C=CC([SiH3])C=C2)c([N+](=O)[O-])c1 + water, O	nitration of the aromatic ring with nitric acid	-1.093
O=[N+]([O-])c1ccc(C2C=CC([SiH3])C=C2)cc1 + 3 hydrogen, [H][H] → Nc1ccc(C2C=CC([SiH3])C=C2)cc1 + 2 water, O	reduction of the nitro group with hydrogen	-4.708
O=[N+]([O-])c1ccc(C2C=CC([SiH3])C=C2)cc1 + hydrogen, [H][H] → O=[N+]([O-])c1ccc(C2C=CC([SiH3])CC2)cc1	hydrogenation of the C=C bond	-1.119